Electron affinities of radicals (computed, isolated molecules, 298.15 K, ±0.02 eV):

| radical | anion | electron affinity (eV) |
| --- | --- | --- |
| C=CC[C](C)C(=O)OC | C=CC[C-](C)C(=O)OC | 1.508 |
| CCC1[CH]C(=O)C=CC1 | CCC1[CH-]C(=O)C=CC1 | 1.719 |
| CC(O)C=C[S] | CC(O)C=C[S-] | 2.586 |
| O=C(O)[CH]C=CC=NF | O=C(O)[CH-]C=CC=NF | 2.653 |
| CP(C)(=O)[CH]C=O | CP(C)(=O)[CH-]C=O | 2.912 |
| [O]C(=O)CC=CC=NF | O=C([O-])CC=CC=NF | 3.954 |